Enthalpies of isomers, calculated (gas phase, 298.15 K)

C5H13NOSi (±0.008 eV)

isomer	enthalpy above the lowest of these (eV)
C/[N+]([O-])=C\[Si](C)(C)C	0.182
C/[N+]([O-])=C/[Si](C)(C)C	0.000

C6H9F2N3O2S (±0.03 eV)

isomer	enthalpy above the lowest of these (eV)
CCc1ncnn1C(F)(F)S(C)(=O)=O	0.269
CS(=O)(=O)[C@@H](N)c1cc(C(F)F)n[nH]1	0.000
N#C[C@@]1(S(=O)(=O)NC(F)F)CCCN1	0.034

C5H11N4O2P (±0.02 eV)

isomer	enthalpy above the lowest of these (eV)
COC[P@@](C)c1nc(NO)n[nH]1	0.357
COC[P@@](CCO)n1cnnn1	0.000

C7H6O4 (±0.009 eV)

isomer	enthalpy above the lowest of these (eV)
C=C/C=C(\C=O)C(=O)C(=O)O	0.000
C=C/C=C(/C=O)C(=O)C(=O)O	0.052

C12H20N4O3 (±0.013 eV)

isomer	enthalpy above the lowest of these (eV)
OCCc1cc([C@@H](C/C=N\O)O[C@@H]2CCNN2)c[nH]1	0.058
OCCc1cc([C@@H](C/C=N/O)O[C@H]2CCNN2)c[nH]1	0.000
OCCc1cc([C@@H](C/C=N/O)O[C@@H]2CCNN2)c[nH]1	0.100
OCCc1cc([C@@H](C/C=N\O)O[C@H]2CCNN2)c[nH]1	0.021

C19H21NO4 (±0.015 eV)

isomer	enthalpy above the lowest of these (eV)
CO[C@@H]1CC[C@H]2O[C@@H](C=O)C[C@]12CC(=O)c1[nH]cc2ccccc12	0.539
CO[C@@H]1CC[C@@H]2O[C@@H](C=O)C[C@@]21CC(=O)c1[nH]cc2ccccc12	0.000
CO[C@@H]1CC[C@@H]2O[C@H](C=O)C[C@@]21CC(=O)c1[nH]cc2ccccc12	0.011
CO[C@@H]1CC[C@@H]2O[C@H](C=O)C[C@]21CC(=O)c1[nH]cc2ccccc12	0.592

C10H18Si (±0.02 eV)

isomer	enthalpy above the lowest of these (eV)
C[Si](C)(C)[C@H]1C=C[C@H](C)C=C1	0.000
C=CC[C@@H]1C=C([Si](C)(C)C)C1	1.339
C[Si](C)(C)[C@@H]1C=C(C2CC2)C1	1.549
C=C(C)C1=C[C@@H]([Si](C)(C)C)C1	1.006

C10H11FO2S (±0.01 eV)

isomer	enthalpy above the lowest of these (eV)
C[S@@](=O)C/C(O)=C\c1ccc(F)cc1	0.103
C[S@@](=O)C/C(O)=C/c1ccc(F)cc1	0.000